## Computed enthalpies of isomers of C2H3ClO2 (gas phase, 298.15 K, ±1 kJ/mol)

isomer,ΔH relative to the lowest isomer listed (kJ/mol)
O[C@H]1O[C@H]1Cl,107
O=C(Cl)CO,0
OO/C=C/Cl,333
O=C[C@H](O)Cl,32
Cl[C@H]1COO1,354